**Bonds broken and formed (computed, isolated molecules, 298.15 K, bond dissociation enthalpies in kcal/mol, machine-learned potential, ±0.5 kcal/mol)**

trifluoromethoxyoxirane (FC(F)(F)OC1CO1) + methane (C) → CC1OC1OC(F)(F)F + hydrogen ([H][H]): ΔH 7.3 kcal/mol
  broken: C-H in trifluoromethoxyoxirane (FC(F)(F)OC1CO1) 104.5, C-H in methane (C) 104.7
  formed: C-C in CC1OC1OC(F)(F)F 97.8, H-H in hydrogen ([H][H]) 104.1

C=C(C=CN)N(C)C + hydrogen ([H][H]) → C=CN(C)C + C=CN: ΔH -2.2 kcal/mol
  broken: C-C in C=C(C=CN)N(C)C 113.7, H-H in hydrogen ([H][H]) 104.1
  formed: C-H in C=CN(C)C 107.2, C-H in C=CN 112.8

FCSCC(F)(F)F + chloromethane (CCl) → CSCF + FC(F)(F)CCl: ΔH 1.5 kcal/mol
  broken: S-C in FCSCC(F)(F)F 74.5, C-Cl in chloromethane (CCl) 83.6
  formed: S-C in CSCF 74.0, C-Cl in FC(F)(F)CCl 82.6

CNC(=O)C(N)F + water (O) → NC(F)C(=O)O + methylamine (CN): ΔH 9.1 kcal/mol
  broken: C-N in CNC(=O)C(N)F 99.2, O-H in water (O) 118.6
  formed: C-O in NC(F)C(=O)O 109.2, N-H in methylamine (CN) 99.5

CSC1=CCCS1(=O)=O + methane (C) → ethane (CC) + O=S1(=O)CCC=C1S: ΔH 1.2 kcal/mol
  broken: C-S in CSC1=CCCS1(=O)=O 69.4, C-H in methane (C) 104.7
  formed: C-C in ethane (CC) 90.0, S-H in O=S1(=O)CCC=C1S 82.9